Computed heats of reaction (isolated molecules, 298.15 K, ±3 kJ/mol)

reaction,type,ΔH (kJ/mol),Gibbs energy of reaction (kJ/mol)
Nc1ncccc1C=O + ClCl (chlorine) = Nc1nccc(Cl)c1C=O + Cl (hydrogen chloride),chlorination of the aromatic ring,-115,-112
Nc1ncccc1C=O + O (water) = Nc1ncccc1C(O)O,hydration of the carbonyl group,-4,46
Nc1ncccc1C=O + C (methane) = C=O (formaldehyde) + Cc1cccnc1N,exchange of groups with methane,68,62
Nc1ncccc1C=O + ClCl (chlorine) = Nc1nc(Cl)ccc1C=O + Cl (hydrogen chloride),chlorination of the aromatic ring,-130,-128
Nc1ncccc1C=O + O[N+](=O)[O-] (nitric acid) = Nc1nc([N+](=O)[O-])ccc1C=O + O (water),nitration of the aromatic ring with nitric acid,-117,-111
Nc1ncccc1C=O + C#N (hydrogen cyanide) = N#CC(O)c1cccnc1N,addition of hydrogen cyanide to the carbonyl group,-24,24
Nc1ncccc1C=O + NO (hydroxylamine) = Nc1ncccc1C=NO + O (water),oxime formation,-46,-42
Nc1ncccc1C=O + [H][H] (hydrogen) = Nc1ncccc1CO,hydrogenation of the C=O bond,-45,-8
O=C(O)c1ncncn1 + O[N+](=O)[O-] (nitric acid) = O=C(O)c1ncnc([N+](=O)[O-])n1 + O (water),nitration of the aromatic ring with nitric acid,-86,-81
O=C(O)c1ncncn1 + C (methane) = Cc1ncncn1 + O=CO (formic acid),exchange of groups with methane,-3,-15
O=C(O)c1ncncn1 + CN (methylamine) = CNC(=O)c1ncncn1 + O (water),condensation of the acid with methylamine,-46,-45
O=C(O)c1ncncn1 + CO (methanol) = COC(=O)c1ncncn1 + O (water),esterification with methanol,-16,-12
O=C(O)c1ncncn1 = c1ncncn1 + O=C=O (carbon dioxide),loss of carbon dioxide,-43,-83
O=C(O)c1ncncn1 + ClCl (chlorine) = O=C(O)c1ncnc(Cl)n1 + Cl (hydrogen chloride),chlorination of the aromatic ring,-121,-119
CC(C)c1c[nH]nn1 + C (methane) = CCC (propane) + Cc1c[nH]nn1,exchange of groups with methane,17,7
CC(C)c1c[nH]nn1 + ClCl (chlorine) = CC(C)c1nn[nH]c1Cl + Cl (hydrogen chloride),chlorination of the aromatic ring,-105,-103
CC(C)c1c[nH]nn1 + O[N+](=O)[O-] (nitric acid) = CC(C)c1nn[nH]c1[N+](=O)[O-] + O (water),nitration of the aromatic ring with nitric acid,-102,-95
CC(C)c1c[nH]nn1 + ClCl (chlorine) = CC(C)(Cl)c1c[nH]nn1 + Cl (hydrogen chloride),chlorination of a saturated carbon,-136,-131
CC(C)c1c[nH]nn1 + ClCl (chlorine) = CC(CCl)c1c[nH]nn1 + Cl (hydrogen chloride),chlorination of a saturated carbon,-122,-119
CC(C)c1c[nH]nn1 + C (methane) = CC (ethane) + CCc1c[nH]nn1,exchange of groups with methane,17,12